Reaction thermochemistry, calculated (isolated molecules, 298.15 K, machine-learned potential, ±0.6 kcal/mol)

reaction: type; heat of reaction (kcal/mol)
CN=CCC1CCC1 + methane (C) ⇌ C=NC + ethylcyclobutane (CCC1CCC1): exchange of groups with methane; 8.2
CC(C)(C)CCCBr + ammonia (N) ⇌ CC(C)(C)CCCN + hydrogen bromide (Br): exchange of bromine for amino; 6.1
Nc1ccncc1 + nitric acid (O[N+](=O)[O-]) ⇌ Nc1ccncc1[N+](=O)[O-] + water (O): nitration of the aromatic ring with nitric acid; -31.1